## Enthalpies of isomers of C11H10N4O2 (computed, isolated molecules, 298.15 K, ±0.3 kcal/mol)

isomer	enthalpy above the lowest of these (kcal/mol)
O=C(Nc1cccc(/C=N/O)c1)c1c[nH]cn1	0.0
O=C(Nc1cccc(/C=N\O)c1)c1c[nH]cn1	2.1